Computed reaction enthalpies from bond strengths (isolated molecules, 298.15 K, bond dissociation enthalpies in kJ/mol, ±2 kJ/mol):

CCCC(=O)C=CCC(=O)O + hydrogen peroxide, OO → O=C(O)C=CCC(=O)O + 1-propanol, CCCO
Broken: C-C in CCCC(=O)C=CCC(=O)O 351, O-O in hydrogen peroxide, OO 210
Formed: C-O in O=C(O)C=CCC(=O)O 455, C-O in 1-propanol, CCCO 393
ΔH = 561 - 848 = -287 kJ/mol

CCCC(=O)C=CCC(N)=O + hydrogen, [H][H] → CCCC(=O)C=CCC=O + ammonia, N
Broken: C-N in CCCC(=O)C=CCC(N)=O 422, H-H in hydrogen, [H][H] 435
Formed: C-H in CCCC(=O)C=CCC=O 374, N-H in ammonia, N 449
ΔH = 857 - 823 = 34 kJ/mol

CCCC(=O)C=CCC=O + water, O → O=CCC=CC(=O)CO + ethane, CC
Broken: C-C in CCCC(=O)C=CCC=O 350, O-H in water, O 496
Formed: C-O in O=CCC=CC(=O)CO 378, C-H in ethane, CC 423
ΔH = 846 - 801 = 45 kJ/mol